# Conformers (calculated, gas phase, atoms numbered as in the SMILES, hydrogens last, from a machine-learned potential, ±0.4 kJ/mol)

## C=C[C@@H](CC)OC#N

conformer: shape | relative energy (kJ/mol)
1: C1-C2-C3-C4 121°; C2-C3-C4-C5 180°; C2-C3-O6-C7 -65° | 0.00
2: C1-C2-C3-C4 118°; C2-C3-C4-C5 -69°; C2-C3-O6-C7 171° | 1.09
3: C1-C2-C3-C4 121°; C2-C3-C4-C5 -66°; C2-C3-O6-C7 -63° | 1.22
4: C1-C2-C3-C4 -112°; C2-C3-C4-C5 -174°; C2-C3-O6-C7 76° | 2.21
5: C1-C2-C3-C4 7°; C2-C3-C4-C5 -178°; C2-C3-O6-C7 68° | 4.43

## C=COCc1ccc(N)cc1

1: C1-C2-O3-C4 0°; C2-O3-C4-C5 180°; O3-C4-C5-C6 -89°; C7-C8-N9-H19 -157° | 0.00
2: C1-C2-O3-C4 2°; C2-O3-C4-C5 -74°; O3-C4-C5-C6 146°; C7-C8-N9-H19 157° | 1.63
3: C1-C2-O3-C4 179°; C2-O3-C4-C5 65°; O3-C4-C5-C6 41°; C7-C8-N9-H19 27° | 7.01
4: C1-C2-O3-C4 -170°; C2-O3-C4-C5 -174°; O3-C4-C5-C6 73°; C7-C8-N9-H19 -28° | 9.74

## N#CNC(=O)NCN

1: C2-N3-C4-O5 178°; N3-C4-N6-C7 176°; C4-N6-C7-N8 -69°; N6-C7-N8-H13 -58° | 0.00
2: C2-N3-C4-O5 179°; N3-C4-N6-C7 -172°; C4-N6-C7-N8 75°; N6-C7-N8-H13 164° | 5.85
3: C2-N3-C4-O5 -2°; N3-C4-N6-C7 24°; C4-N6-C7-N8 -70°; N6-C7-N8-H13 173°; hydrogen bond N3-H···N8 1.99 Å | 10.41
4: C2-N3-C4-O5 145°; N3-C4-N6-C7 -24°; C4-N6-C7-N8 114°; N6-C7-N8-H13 56° | 19.27

## CC(=O)c1cncc(N(C)c2c(F)cccc2C#N)c1N[C@@H](C)F

1: C1-C2-C4-C5 -1°; C7-C8-N9-C10 -98°; C8-N9-C11-C12 51°; C8-C20-N21-C22 27°; C20-N21-C22-C23 141°; hydrogen bond N21-H···O3 1.79 Å | 0.00
2: C1-C2-C4-C5 8°; C7-C8-N9-C10 113°; C8-N9-C11-C12 -55°; C8-C20-N21-C22 -49°; C20-N21-C22-C23 175°; hydrogen bond N21-H···O3 1.82 Å | 1.49
3: C1-C2-C4-C5 12°; C7-C8-N9-C10 114°; C8-N9-C11-C12 130°; C8-C20-N21-C22 -50°; C20-N21-C22-C23 167°; hydrogen bond N21-H···O3 1.82 Å | 6.31
4: C1-C2-C4-C5 -5°; C7-C8-N9-C10 15°; C8-N9-C11-C12 34°; C8-C20-N21-C22 53°; C20-N21-C22-C23 98°; hydrogen bond N21-H···O3 1.81 Å | 7.46
5: C1-C2-C4-C5 -50°; C7-C8-N9-C10 -100°; C8-N9-C11-C12 -103°; C8-C20-N21-C22 160°; C20-N21-C22-C23 -160° | 10.79

## O=[N+]([O-])C/C(=N/O)c1ccccc1

1: O1-N2-C4-C5 37°; N2-C4-C5-N6 -123°; C5-N6-O7-H16 177°; C4-C5-C8-C9 -139° | 0.00
2: O1-N2-C4-C5 -150°; N2-C4-C5-N6 -120°; C5-N6-O7-H16 178°; C4-C5-C8-C9 43° | 0.05
3: O1-N2-C4-C5 -153°; N2-C4-C5-N6 -118°; C5-N6-O7-H16 178°; C4-C5-C8-C9 48° | 0.16
4: O1-N2-C4-C5 -11°; N2-C4-C5-N6 97°; C5-N6-O7-H16 176°; C4-C5-C8-C9 35° | 3.36

## O=[N+]([O-])C/C(=N\O)c1ccccc1

1: O1-N2-C4-C5 33°; N2-C4-C5-N6 74°; C5-N6-O7-H16 -178°; C4-C5-C8-C9 33° | 0.00
2: O1-N2-C4-C5 44°; N2-C4-C5-N6 -127°; C5-N6-O7-H16 179°; C4-C5-C8-C9 21° | 0.72
3: O1-N2-C4-C5 30°; N2-C4-C5-N6 -105°; C5-N6-O7-H16 179°; C4-C5-C8-C9 -10° | 1.35
4: O1-N2-C4-C5 87°; N2-C4-C5-N6 89°; C5-N6-O7-H16 179°; C4-C5-C8-C9 20° | 6.17